**Geometry (calculated, isolated molecules, Å, at the energy minimum)**

21
C7H8O6
C 1.63 -1.13 -2.83
H 0.71 -0.31 1.52
H 2.19 -2.05 -3.00
C 1.42 -0.92 -1.37
H -1.74 3.40 2.92
O 1.67 0.07 -0.75
C 0.31 -2.10 0.45
H 0.66 -1.23 -3.31
O -1.38 3.25 2.03
O 0.18 -3.18 0.94
C -0.87 1.58 0.47
O -1.77 1.14 2.66
O 0.89 -2.06 -0.82
H -1.46 2.11 -0.28
H -0.81 -1.10 1.91
C -0.15 -0.82 1.09
C -1.39 1.92 1.84
O -1.50 -0.33 -0.80
H 0.16 1.93 0.39
C -0.91 0.10 0.16
H 2.16 -0.28 -3.24

Structure: CC(=O)OC(=O)CC(=O)CC(=O)O

28
C12H12O4
C -1.42 2.13 2.91
C 1.05 1.61 1.75
H -0.61 1.94 -1.11
C -0.03 1.24 -0.51
H 2.01 1.41 1.29
H 1.21 -1.71 -4.69
C -0.10 1.59 0.96
H -2.23 1.84 0.95
C 0.48 -2.23 -4.08
C -0.27 2.15 3.69
C 0.79 -2.02 -2.63
C -0.21 -2.65 -0.52
C 0.00 -1.27 0.05
C -1.33 1.85 1.55
H -0.52 -1.83 -4.27
H 1.00 1.25 -0.85
H 0.46 -3.29 -4.31
O -0.61 -3.57 0.12
H -0.49 -1.26 1.03
H 1.06 -1.10 0.21
H 1.87 1.91 3.71
H -2.38 2.34 3.36
O -1.43 -0.35 -1.62
C 0.97 1.89 3.11
H -0.33 2.37 4.75
O 0.03 -2.86 -1.87
O 1.59 -1.24 -2.19
C -0.58 -0.14 -0.79

Structure: CC(=O)OC(=O)CC(=O)Cc1ccccc1

22
C9H8O5
C -3.26 1.44 -0.92
H 4.07 0.44 -0.42
H -1.30 -0.31 -2.88
H -3.51 1.30 -3.08
C 3.61 -0.41 0.06
O 0.37 -1.22 -0.67
H -4.02 2.07 -0.51
O 1.91 1.11 0.82
C 0.71 -1.09 2.15
H -1.32 -0.67 1.87
O 2.00 -0.99 1.67
C 2.42 0.03 0.85
H 3.27 -1.13 -0.68
O -2.38 0.91 -0.04
H -0.29 0.73 1.65
C -2.97 1.03 -2.19
C -0.39 -0.33 1.44
H 4.32 -0.92 0.71
C -0.42 -0.53 -0.06
C -1.50 0.16 -0.77
O 0.52 -1.80 3.08
C -1.83 0.20 -2.09

Structure: CC(=O)OC(=O)CC(=O)c1ccco1